Reaction energies (calculated, isolated molecules, 298.15 K, machine-learned potential, ±0.7 kcal/mol)

| reaction | reaction enthalpy (kcal/mol) |
| --- | --- |
| NCc1ccc(-c2ccccc2)o1 + nitric acid, O[N+](=O)[O-] = NCc1oc(-c2ccccc2)cc1[N+](=O)[O-] + water, O | -28.8 |
| N#CC(C#N)CCF + chlorine, ClCl = N#CC(C#N)C(Cl)CF + hydrogen chloride, Cl | -25.5 |
| NC(=O)C1CCC(S)CC1 + chlorine, ClCl = NC(=O)C1CCC(S)CC1Cl + hydrogen chloride, Cl | -30.0 |